Bond dissociation enthalpies, computed (isolated molecules, 298.15 K, some bonds left out, ±0.5 kcal/mol)

COCCOOC(C)=O:

bond	radicals formed	bond dissociation enthalpy (kcal/mol)
C-O	[CH3] (methyl radical) + CC(=O)OOCC[O]	85.1
C-O	C[O] (methoxy radical) + [CH2]COOC(C)=O	87.3
C-O	[CH2]COC + CC(=O)O[O]	77.3
O-O	COCC[O] + CC([O])=O	37.3
C-O	COCCO[O] + C[C]=O (acetyl radical)	78.8
C-H	[CH2]OCCOOC(C)=O + [H] (hydrogen atom)	97.2
C-H	CO[CH]COOC(C)=O + [H] (hydrogen atom)	93.8
C-H	[CH2]C(=O)OOCCOC + [H] (hydrogen atom)	99.4

COOC(=O)CB(O)O:

bond	radicals formed	bond dissociation enthalpy (kcal/mol)
C-O	[CH3] (methyl radical) + [O]OC(=O)CB(O)O	73.9
O-O	C[O] (methoxy radical) + [O]C(=O)CB(O)O	35.9
C-O	CO[O] + O=[C]CB(O)O	77.1
C-B	[CH2]C(=O)OOC + O[B]O	103.3
B-O	COOC(=O)C[B]O + [OH] (hydroxyl radical)	150.8
C-H	COOC(=O)[CH]B(O)O + [H] (hydrogen atom)	95.2
O-H	COOC(=O)CB([O])O + [H] (hydrogen atom)	116.7

COOC(=O)CC#N:

bond	radicals formed	bond dissociation enthalpy (kcal/mol)
C-O	[CH3] (methyl radical) + N#CCC(=O)O[O]	75.8
O-O	C[O] (methoxy radical) + N#CCC([O])=O	37.8
C-O	CO[O] + N#CC[C]=O	77.4
C-C	[CH2]C(=O)OOC + [C]#N	112.1
C-H	COOC(=O)[CH]C#N + [H] (hydrogen atom)	91.3

COOC(=O)CC(=O)OC:

bond	radicals formed	bond dissociation enthalpy (kcal/mol)
C-O	[CH3] (methyl radical) + COC(=O)CC(=O)O[O]	75.0
O-O	C[O] (methoxy radical) + COC(=O)CC([O])=O	38.1
C-O	CO[O] + COC(=O)C[C]=O	77.9
C-C	[CH2]C(=O)OOC + CO[C]=O	87.9
C-O	COOC(=O)C[C]=O + C[O] (methoxy radical)	100.8
C-O	COOC(=O)CC([O])=O + [CH3] (methyl radical)	89.4
C-H	COOC(=O)[CH]C(=O)OC + [H] (hydrogen atom)	97.5
C-H	[CH2]OC(=O)CC(=O)OOC + [H] (hydrogen atom)	100.0

COOC(=O)CC(C)C:

bond	radicals formed	bond dissociation enthalpy (kcal/mol)
C-O	[CH3] (methyl radical) + CC(C)CC(=O)O[O]	74.5
O-O	C[O] (methoxy radical) + CC(C)CC([O])=O	36.7
C-O	CO[O] + CC(C)C[C]=O	78.0
C-C	[CH2]C(=O)OOC + C[CH]C (isopropyl radical)	85.4
C-C	C[CH]CC(=O)OOC + [CH3] (methyl radical)	89.2
C-H	COOC(=O)[CH]C(C)C + [H] (hydrogen atom)	95.0
C-H	COOC(=O)C[C](C)C + [H] (hydrogen atom)	97.2
C-H	[CH2]C(C)CC(=O)OOC + [H] (hydrogen atom)	102.2

COOC(=O)CC(F)(F)F:

bond	radicals formed	bond dissociation enthalpy (kcal/mol)
C-O	[CH3] (methyl radical) + [O]OC(=O)CC(F)(F)F	75.5
O-O	C[O] (methoxy radical) + [O]C(=O)CC(F)(F)F	38.0
C-O	CO[O] + O=[C]CC(F)(F)F	77.1
C-C	[CH2]C(=O)OOC + F[C](F)F	93.1
C-F	COOC(=O)C[C](F)F + [F] (fluorine atom)	126.6
C-H	COOC(=O)[CH]C(F)(F)F + [H] (hydrogen atom)	100.6